**Calculated proton affinities (isolated molecules, 298.15 K, ±0.6 kcal/mol)**

**COC(=O)c1ccc2c(Cl)c[nH]c2c1**

ion formed,atom,proton affinity (kcal/mol)
COC(=[OH+])c1ccc2c(Cl)c[nH]c2c1,O,207.9

**CC(C)(C)c1ccc(C(N)=O)nc1**

ion formed,atom,proton affinity (kcal/mol)
CC(C)(C)c1ccc(C(N)=O)[nH+]c1,N,225.7
CC(C)(C)c1ccc(C(N)=[OH+])nc1,O,218.6